**Tautomers (computed, isolated molecules, 298.15 K, ±0.5 kcal/mol)**

| tautomer A | tautomer B | ΔH (A to B) (kcal/mol) | ΔG (A to B) (kcal/mol) |
| --- | --- | --- | --- |
| CP(C)CC(=O)S | CP(C)CC(O)=S | 3.8 | 4.3 |
| CP(C)CC(=O)S | CP(C)C=C(O)S | 14.6 | 13.8 |
| CC(=O)Oc1nc2ccc(O)cc2[nH]1 | C=C(O)OC1=NC2=CCC(=O)CC2=N1 | 45.0 | 45.3 |
| CC(=O)Oc1nc2ccc(O)cc2[nH]1 | CC(=O)Oc1nc2c([nH]1)CC(=O)C=C2 | 13.0 | 12.4 |
| CC(=O)Oc1nc2ccc(O)cc2[nH]1 | C=C(O)Oc1nc2c([nH]1)CC(=O)C=C2 | 36.2 | 36.2 |
| CC(=O)Oc1nc2ccc(O)cc2[nH]1 | CC(=O)Oc1nc2cc(O)ccc2[nH]1 | 0.0 | 0.1 |
| O=C(O)CC1=NCCO1 | OC(O)=CC1=NCCO1 | 9.6 | 10.7 |
| O=C(O)CC1=NCCO1 | O=C(O)C=C1NCCO1 | 0.5 | 1.6 |
| C=Cc1cccc(C(=O)CBr)c1 | C=Cc1cccc(C(O)=CBr)c1 | 7.6 | 7.6 |
| Cc1ccc(C2CC2=O)cc1 | Cc1ccc(C2=C(O)C2)cc1 | 17.0 | 16.6 |
| Cc1ccc(C2CC2=O)cc1 | Cc1ccc(C2C=C2O)cc1 | 19.9 | 19.8 |
| COC(=O)CNC(=O)CCl | COC(O)=CN=C(O)CCl | 33.6 | 34.7 |
| COC(=O)CNC(=O)CCl | COC(=O)CN=C(O)CCl | 15.1 | 16.3 |
| COC(=O)CNC(=O)CCl | COC(O)=CNC(=O)CCl | 22.0 | 23.1 |
| COC(=O)CNC(=O)CCl | COC(O)=CNC(O)=CCl | 50.0 | 50.3 |
| COCCNC(=O)CN | COCCNC(O)=CN | 22.5 | 23.0 |
| COCCNC(=O)CN | COCCN=C(O)CN | 14.4 | 14.8 |
| COCCNC(=O)CN | COCCNC(O)C=N | 25.2 | 25.2 |
| C#CC(O)CC(=O)O | C#CC(O)C=C(O)O | 23.6 | 23.4 |